**Effects of one substituent (calculated, isolated molecules, 298.15 K, from a machine-learned potential, ±0.6 kcal/mol)**

Bond dissociation enthalpy

substituent,molecule,product,bond dissociation enthalpy (kcal/mol)
trifluoromethyl,CC(C)CNC(=O)C(N)C(F)(F)F,CC(C)CNC(=O)C([NH])C(F)(F)F + [H],102.5
phenyl,CC(C)CNC(=O)C(N)c1ccccc1,CC(C)CNC(=O)C([NH])c1ccccc1 + [H],101.5
isopropyl,CC(C)CNC(=O)C(N)C(C)C,CC(C)CNC(=O)C([NH])C(C)C + [H],99.9
H,CC(C)CNC(=O)CN,CC(C)CNC(=O)C[NH] + [H],99.6
ethynyl,C#CC(N)C(=O)NCC(C)C,C#CC([NH])C(=O)NCC(C)C + [H],100.9
cyano,CC(C)CNC(=O)C(N)C#N,CC(C)CNC(=O)C([NH])C#N + [H],102.3
dimethylamino,CC(C)CNC(=O)C(N)N(C)C,CC(C)CNC(=O)C([NH])N(C)C + [H],100.4
bromo,CC(C)CNC(=O)C(N)Br,CC(C)CNC(=O)C([NH])Br + [H],104.5
acetyl,CC(=O)C(N)C(=O)NCC(C)C,CC(=O)C([NH])C(=O)NCC(C)C + [H],102.1
methylthio,CSC(N)C(=O)NCC(C)C,CSC([NH])C(=O)NCC(C)C + [H],101.4
methoxycarbonyl,COC(=O)C(N)C(=O)NCC(C)C,COC(=O)C([NH])C(=O)NCC(C)C + [H],101.8
chloro,CC(C)CNC(=O)C(N)Cl,CC(C)CNC(=O)C([NH])Cl + [H],104.4
tert-butyl,CC(C)CNC(=O)C(N)C(C)(C)C,CC(C)CNC(=O)C([NH])C(C)(C)C + [H],99.8
hydroxymethyl,CC(C)CNC(=O)C(N)CO,CC(C)CNC(=O)C([NH])CO + [H],101.9
ethyl,CCC(N)C(=O)NCC(C)C,CCC([NH])C(=O)NCC(C)C + [H],100.2
aminomethyl,CC(C)CNC(=O)C(N)CN,CC(C)CNC(=O)C([NH])CN + [H],101.7
nitro,CC(C)CNC(=O)C(N)[N+](=O)[O-],CC(C)CNC(=O)C([NH])[N+](=O)[O-] + [H],106.9
acetoxy,CC(=O)OC(N)C(=O)NCC(C)C,CC(=O)OC([NH])C(=O)NCC(C)C + [H],103.2
fluoro,CC(C)CNC(=O)C(N)F,CC(C)CNC(=O)C([NH])F + [H],101.5
hydroxy,CC(C)CNC(=O)C(N)O,CC(C)CNC(=O)C([NH])O + [H],102.3

Proton affinity

substituent,molecule,product,proton affinity (kcal/mol)
chloro,O=C(NCC(F)(F)F)c1cccc(Cl)c1,[OH+]=C(NCC(F)(F)F)c1cccc(Cl)c1,206.7
ethyl,CCc1cccc(C(=O)NCC(F)(F)F)c1,CCc1cccc(C(=[OH+])NCC(F)(F)F)c1,212.1
cyclopropyl,O=C(NCC(F)(F)F)c1cccc(C2CC2)c1,[OH+]=C(NCC(F)(F)F)c1cccc(C2CC2)c1,212.6
hydroxymethyl,O=C(NCC(F)(F)F)c1cccc(CO)c1,OCc1cccc(C(=[OH+])NCC(F)(F)F)c1,213.3
bromo,O=C(NCC(F)(F)F)c1cccc(Br)c1,[OH+]=C(NCC(F)(F)F)c1cccc(Br)c1,206.8
fluoro,O=C(NCC(F)(F)F)c1cccc(F)c1,[OH+]=C(NCC(F)(F)F)c1cccc(F)c1,206.3
formyl,O=Cc1cccc(C(=O)NCC(F)(F)F)c1,O=Cc1cccc(C(=[OH+])NCC(F)(F)F)c1,205.9
isopropyl,CC(C)c1cccc(C(=O)NCC(F)(F)F)c1,CC(C)c1cccc(C(=[OH+])NCC(F)(F)F)c1,212.3
hydroxy,O=C(NCC(F)(F)F)c1cccc(O)c1,Oc1cccc(C(=[OH+])NCC(F)(F)F)c1,210.2
methyl,Cc1cccc(C(=O)NCC(F)(F)F)c1,Cc1cccc(C(=[OH+])NCC(F)(F)F)c1,211.6
acetoxy,CC(=O)Oc1cccc(C(=O)NCC(F)(F)F)c1,CC(=O)Oc1cccc(C(=[OH+])NCC(F)(F)F)c1,211.3
nitro,O=C(NCC(F)(F)F)c1cccc([N+](=O)[O-])c1,O=[N+]([O-])c1cccc(C(=[OH+])NCC(F)(F)F)c1,201.2
acetyl,CC(=O)c1cccc(C(=O)NCC(F)(F)F)c1,CC(=O)c1cccc(C(=[OH+])NCC(F)(F)F)c1,208.4
ethynyl,C#Cc1cccc(C(=O)NCC(F)(F)F)c1,C#Cc1cccc(C(=[OH+])NCC(F)(F)F)c1,208.6
mercapto,O=C(NCC(F)(F)F)c1cccc(S)c1,[OH+]=C(NCC(F)(F)F)c1cccc(S)c1,209.1
dimethylamino,CN(C)c1cccc(C(=O)NCC(F)(F)F)c1,CN(C)c1cccc(C(=[OH+])NCC(F)(F)F)c1,215.8
methoxy,COc1cccc(C(=O)NCC(F)(F)F)c1,COc1cccc(C(=[OH+])NCC(F)(F)F)c1,211.8
vinyl,C=Cc1cccc(C(=O)NCC(F)(F)F)c1,C=Cc1cccc(C(=[OH+])NCC(F)(F)F)c1,210.7
amino,Nc1cccc(C(=O)NCC(F)(F)F)c1,Nc1cccc(C(=[OH+])NCC(F)(F)F)c1,213.1
methoxycarbonyl,COC(=O)c1cccc(C(=O)NCC(F)(F)F)c1,COC(=O)c1cccc(C(=[OH+])NCC(F)(F)F)c1,209.0